Electron affinities of radicals, calculated (gas phase, 298.15 K, ±2 kJ/mol)

radical: anion, electron affinity (kJ/mol)
- C=Cc1cnccc1C([O])=O: C=Cc1cnccc1C(=O)[O-], 380
- C=Cc1cnccc1C([NH])=O: C=Cc1cnccc1C([NH-])=O, 327
- C=Cc1cnccc1C[NH]: C=Cc1cnccc1C[NH-], 136